Relaxed molecules: calculated positions (Å); atoms in the order of the SMILES, hydrogens last

c1ccc([C@@H](C2CC2)[C@H]2CO2)cc1

Bonds of each atom but hydrogen, with their lengths:
C1: C2 1.389, C13 1.392, H14 1.082
C2: C1 1.389, C3 1.392, H15 1.081
C3: C2 1.392, C4 1.393, H16 1.083
C4: C3 1.393, C5 1.514, C12 1.396
C5: C4 1.514, C6 1.511, C9 1.513, H17 1.096
C6: C5 1.511, C7 1.498, C8 1.502, H18 1.081
C7: C6 1.498, C8 1.505, H19 1.079, H20 1.081
C8: C6 1.502, C7 1.505, H21 1.079, H22 1.081
C9: C5 1.513, C10 1.461, O11 1.431, H23 1.085
C10: C9 1.461, O11 1.433, H24 1.082, H25 1.082
O11: C9 1.431, C10 1.433
C12: C4 1.396, C13 1.389, H26 1.083
C13: C1 1.392, C12 1.389, H27 1.081

Angles: C2–C1–C13 120°, C1–C2–C3 120°, C2–C3–C4 121°, C3–C4–C5 121°, C3–C4–C12 119°, C5–C4–C12 121°, C4–C5–C6 111°, C4–C5–C9 110°, C6–C5–C9 113°, C5–C6–C7 118°, C5–C6–C8 120°, C7–C6–C8 60°, C6–C7–C8 60°, C6–C8–C7 60°, C5–C9–C10 123°, C5–C9–O11 117°, C10–C9–O11 59°, C9–C10–O11 59°, C9–O11–C10 61°, C4–C12–C13 121°, C1–C13–C12 120°

atom x y z
C1 2.687 2.495 0.053
C2 2.798 1.494 -0.904
C3 1.762 0.580 -1.076
C4 0.608 0.653 -0.299
C5 -0.507 -0.355 -0.479
C6 -0.576 -1.308 0.692
C7 0.449 -2.396 0.786
C8 -0.981 -2.736 0.463
C9 -1.819 0.350 -0.743
C10 -3.119 -0.202 -0.369
O11 -2.526 0.857 0.393
C12 0.507 1.662 0.660
C13 1.538 2.576 0.834
H14 3.488 3.210 0.186
H15 3.685 1.425 -1.518
H16 1.850 -0.196 -1.827
H17 -0.280 -0.943 -1.376
H18 -0.890 -0.854 1.622
H19 0.827 -2.659 1.762
H20 1.174 -2.461 -0.013
H21 -1.569 -3.231 1.220
H22 -1.208 -3.030 -0.552
H23 -1.793 1.049 -1.573
H24 -3.163 -1.154 0.143
H25 -3.998 0.084 -0.932
H26 -0.388 1.735 1.265
H27 1.445 3.355 1.577

CCc1cccnc1OC(C)=O

Bonds of each atom but hydrogen, with their lengths:
C1: C2 1.528, H13 1.090, H14 1.088, H15 1.088
C2: C1 1.528, C3 1.501, H16 1.091, H17 1.090
C3: C2 1.501, C4 1.389, C8 1.395
C4: C3 1.389, C5 1.391, H18 1.082
C5: C4 1.391, C6 1.385, H19 1.080
C6: C5 1.385, N7 1.338, H20 1.081
N7: C6 1.338, C8 1.313
C8: C3 1.395, N7 1.313, O9 1.391
O9: C8 1.391, C10 1.363
C10: O9 1.363, C11 1.496, O12 1.198
C11: C10 1.496, H21 1.090, H22 1.088, H23 1.083
O12: C10 1.198

Angles: C1–C2–C3 112°, C2–C3–C4 123°, C2–C3–C8 122°, C4–C3–C8 116°, C3–C4–C5 120°, C4–C5–C6 118°, C5–C6–N7 123°, C6–N7–C8 117°, C3–C8–N7 126°, C3–C8–O9 118°, N7–C8–O9 115°, C8–O9–C10 116°, O9–C10–C11 110°, O9–C10–O12 123°, C11–C10–O12 126°

atom x y z
C1 -1.468 1.686 -1.165
C2 -1.514 0.789 0.071
C3 -0.180 0.685 0.751
C4 0.123 1.384 1.912
C5 1.383 1.260 2.489
C6 2.310 0.433 1.877
N7 2.047 -0.251 0.757
C8 0.848 -0.109 0.241
O9 0.628 -0.795 -0.949
C10 0.135 -2.059 -0.816
C11 0.023 -2.717 -2.155
O12 -0.174 -2.535 0.239
H13 -2.446 1.732 -1.644
H14 -1.175 2.698 -0.893
H15 -0.748 1.309 -1.889
H16 -1.859 -0.208 -0.206
H17 -2.236 1.184 0.786
H18 -0.631 2.014 2.364
H19 1.637 1.790 3.395
H20 3.300 0.303 2.291
H21 -0.667 -2.151 -2.780
H22 0.993 -2.712 -2.647
H23 -0.334 -3.732 -2.030

C#CCCOC(=O)CP(C)C

Bonds of each atom but hydrogen, with their lengths:
C1: C2 1.206, H12 1.061
C2: C1 1.206, C3 1.461
C3: C2 1.461, C4 1.522, H13 1.089, H14 1.090
C4: C3 1.522, O5 1.433, H15 1.086, H16 1.088
O5: C4 1.433, C6 1.350
C6: O5 1.350, O7 1.207, C8 1.493
O7: C6 1.207
C8: C6 1.493, P9 1.866, H17 1.088, H18 1.088
P9: C8 1.866, C10 1.833, C11 1.836
C10: P9 1.833, H19 1.090, H20 1.091, H21 1.089
C11: P9 1.836, H22 1.089, H23 1.091, H24 1.089

Angles: C1–C2–C3 179°, C2–C3–C4 113°, C3–C4–O5 112°, C4–O5–C6 115°, O5–C6–O7 123°, O5–C6–C8 112°, O7–C6–C8 125°, C6–C8–P9 115°, C8–P9–C10 101°, C8–P9–C11 101°, C10–P9–C11 100°

atom x y z
C1 -1.958 -0.808 -2.242
C2 -2.168 -0.459 -1.107
C3 -2.407 -0.051 0.275
C4 -1.707 -0.952 1.283
O5 -0.285 -0.959 1.109
C6 0.362 0.112 1.616
O7 -0.206 1.032 2.152
C8 1.837 0.029 1.399
P9 2.423 0.604 -0.277
C10 1.800 -0.749 -1.346
C11 1.181 1.901 -0.658
H12 -1.773 -1.114 -3.241
H13 -2.079 0.976 0.427
H14 -3.477 -0.081 0.482
H15 -2.007 -1.987 1.148
H16 -1.943 -0.621 2.292
H17 2.316 0.661 2.144
H18 2.187 -0.995 1.516
H19 2.363 -1.659 -1.141
H20 1.984 -0.469 -2.384
H21 0.737 -0.943 -1.212
H22 1.226 2.689 0.093
H23 0.164 1.509 -0.701
H24 1.427 2.335 -1.626

O=C(O)CC[C@@H](Br)c1ccc(F)cc1

Bonds of each atom but hydrogen, with their lengths:
O1: C2 1.205
C2: O1 1.205, O3 1.346, C4 1.503
O3: C2 1.346, H15 0.966
C4: C2 1.503, C5 1.519, H16 1.091, H17 1.091
C5: C4 1.519, C6 1.520, H18 1.092, H19 1.090
C6: C5 1.520, Br7 1.975, C8 1.497, H20 1.085
Br7: C6 1.975
C8: C6 1.497, C9 1.397, C14 1.392
C9: C8 1.397, C10 1.386, H21 1.082
C10: C9 1.386, C11 1.385, H22 1.079
C11: C10 1.385, F12 1.342, C13 1.381
F12: C11 1.342
C13: C11 1.381, C14 1.392, H23 1.080
C14: C8 1.392, C13 1.392, H24 1.081

Angles: O1–C2–O3 123°, O1–C2–C4 126°, O3–C2–C4 111°, C2–C4–C5 113°, C4–C5–C6 115°, C5–C6–Br7 110°, C5–C6–C8 113°, Br7–C6–C8 110°, C6–C8–C9 122°, C6–C8–C14 119°, C9–C8–C14 119°, C8–C9–C10 121°, C9–C10–C11 119°, C10–C11–F12 119°, C10–C11–C13 122°, F12–C11–C13 119°, C11–C13–C14 118°, C8–C14–C13 121°

atom x y z
O1 -3.048 0.364 0.982
C2 -2.912 1.539 0.754
O3 -3.953 2.389 0.682
C4 -1.606 2.248 0.527
C5 -0.410 1.311 0.546
C6 -0.379 0.299 -0.588
Br7 -0.281 1.243 -2.320
C8 0.753 -0.675 -0.484
C9 2.082 -0.249 -0.433
C10 3.116 -1.163 -0.302
C11 2.803 -2.510 -0.226
F12 3.802 -3.398 -0.106
C13 1.502 -2.970 -0.274
C14 0.478 -2.037 -0.406
H15 -4.747 1.863 0.841
H16 -1.674 2.788 -0.419
H17 -1.511 3.005 1.307
H18 -0.414 0.737 1.475
H19 0.506 1.901 0.530
H20 -1.322 -0.235 -0.640
H21 2.313 0.805 -0.519
H22 4.149 -0.852 -0.268
H23 1.302 -4.030 -0.215
H24 -0.548 -2.376 -0.447

C/C=C/OC

Bonds of each atom but hydrogen, with their lengths:
C1: C2 1.497, H6 1.090, H7 1.090, H8 1.090
C2: C1 1.497, C3 1.336, H9 1.080
C3: C2 1.336, O4 1.356, H10 1.081
O4: C3 1.356, C5 1.412
C5: O4 1.412, H11 1.084, H12 1.091, H13 1.093

Angles: C1–C2–C3 122°, C2–C3–O4 128°, C3–O4–C5 116°

atom x y z
C1 -0.433 2.087 0.042
C2 -0.028 0.649 0.136
C3 -0.542 -0.280 -0.675
O4 -0.269 -1.608 -0.699
C5 0.683 -2.054 0.244
H6 0.424 2.728 -0.167
H7 -1.163 2.236 -0.754
H8 -0.878 2.437 0.974
H9 0.698 0.381 0.890
H10 -1.270 -0.029 -1.433
H11 0.787 -3.123 0.094
H12 1.645 -1.563 0.087
H13 0.345 -1.856 1.264

CS[C@@H]1C(=O)NC(=O)[C@@H]1CC(=O)O

Bonds of each atom but hydrogen, with their lengths:
C1: S2 1.801, H14 1.088, H15 1.088, H16 1.086
S2: C1 1.801, C3 1.816
C3: S2 1.816, C4 1.520, C9 1.536, H17 1.087
C4: C3 1.520, O5 1.204, N6 1.386
O5: C4 1.204
N6: C4 1.386, C7 1.382, H18 1.008
C7: N6 1.382, O8 1.203, C9 1.521
O8: C7 1.203
C9: C3 1.536, C7 1.521, C10 1.515, H19 1.093
C10: C9 1.515, C11 1.503, H20 1.091, H21 1.089
C11: C10 1.503, O12 1.204, O13 1.342
O12: C11 1.204
O13: C11 1.342, H22 0.966

Angles: C1–S2–C3 99°, S2–C3–C4 108°, S2–C3–C9 112°, C4–C3–C9 104°, C3–C4–O5 128°, C3–C4–N6 107°, O5–C4–N6 125°, C4–N6–C7 114°, N6–C7–O8 126°, N6–C7–C9 107°, O8–C7–C9 127°, C3–C9–C7 104°, C3–C9–C10 118°, C7–C9–C10 112°, C9–C10–C11 111°, C10–C11–O12 125°, C10–C11–O13 112°, O12–C11–O13 123°

atom x y z
C1 -2.377 -1.479 -1.226
S2 -1.534 -0.619 0.113
C3 0.121 -0.484 -0.622
C4 0.752 -1.867 -0.623
O5 0.509 -2.788 -1.360
N6 1.659 -1.900 0.425
C7 1.837 -0.685 1.060
O8 2.512 -0.497 2.038
C9 1.064 0.350 0.258
C10 0.461 1.424 1.140
C11 -0.142 2.526 0.315
O12 0.009 2.667 -0.871
O13 -0.868 3.369 1.066
H14 -3.409 -1.600 -0.903
H15 -2.351 -0.878 -2.132
H16 -1.928 -2.451 -1.405
H17 0.025 -0.094 -1.632
H18 2.131 -2.743 0.711
H19 1.793 0.822 -0.405
H20 1.240 1.852 1.772
H21 -0.300 1.029 1.812
H22 -1.202 4.051 0.469